## Electron affinities of radicals, calculated (gas phase, 298.15 K, machine-learned potential, ±0.019 eV)

radical: anion, electron affinity (eV)
- [S]c1cc(Cc2ccccc2)on1: [S-]c1cc(Cc2ccccc2)on1, 2.741
- [S]c1ccon1: [S-]c1ccon1, 2.768
- [S]c1cc(S)no1: [S-]c1cc(S)no1, 3.018